Electron affinities of radicals, calculated (isolated molecules, 298.15 K, ±0.6 kcal/mol):

radical: anion | electron affinity (kcal/mol)
- [CH2]C(=O)Nc1c[nH]c2cc(C(C)C)ccc12: [CH2-]C(=O)Nc1c[nH]c2cc(C(C)C)ccc12 | 39.6
- COC(=O)[C](F)NC(=O)c1ccccc1: COC(=O)[C-](F)NC(=O)c1ccccc1 | 44.8
- CC(=O)[N]c1c[nH]c2cc(C(C)C)ccc12: CC(=O)[N-]c1c[nH]c2cc(C(C)C)ccc12 | 52.5
- [CH2]S(=O)(=O)c1scc2c1CCC(C=C)(N(C)C)C2: C=CC1(N(C)C)CCc2c(csc2S([CH2-])(=O)=O)C1 | 55.6
- CC(=O)NC1=C[N]c2cc(C(C)C)ccc21: CC(=O)Nc1c[n-]c2cc(C(C)C)ccc12 | 58.3
- [CH2]S(=O)(=O)c1cscc1C=O: [CH2-]S(=O)(=O)c1cscc1C=O | 63.6
- CSc1cc([S])ccn1: CSc1cc([S-])ccn1 | 67.6
- FC1=N[N]C(Cc2ccccc2)=C1: Fc1cc(Cc2ccccc2)[n-]n1 | 71.8
- COC(=O)C(F)[N]C(=O)c1ccccc1: COC(=O)C(F)[N-]C(=O)c1ccccc1 | 81.4